Bond lengths and angles (computed, gas phase, atoms numbered as in the SMILES, hydrogens last)

CC(=O)N1CN[C@H]2SCC[C@]21CNc1nnn[nH]1:

| bond | length (Å) |
| --- | --- |
| C1-C2 | 1.506 |
| C2=O3 | 1.235 |
| C2-N4 | 1.347 |
| N4-C5 | 1.478 |
| C5-N6 | 1.441 |
| N6-C7 | 1.456 |
| C7-S8 | 1.825 |
| S8-C9 | 1.815 |
| C9-C10 | 1.519 |
| C10-C11 | 1.524 |
| C11-C12 | 1.533 |
| C12-N13 | 1.455 |
| N13-C14 | 1.372 |
| C14:N15 | 1.316 |
| N15:N16 | 1.362 |
| N16:N17 | 1.283 |
| N17:N18 | 1.358 |
| C11-N4 | 1.470 |
| N18:C14 | 1.340 |
| C11-C7 | 1.556 |
| C1-H19 | 1.091 |
| C1-H20 | 1.089 |
| C1-H21 | 1.084 |
| C5-H22 | 1.092 |
| C5-H23 | 1.086 |
| N6-H24 | 1.015 |
| C7-H25 | 1.087 |
| C9-H26 | 1.087 |
| C9-H27 | 1.089 |
| C10-H28 | 1.092 |
| C10-H29 | 1.089 |
| C12-H30 | 1.089 |
| C12-H31 | 1.091 |
| N13-H32 | 1.007 |
| N18-H33 | 1.016 |

| angle | value (degrees) |
| --- | --- |
| C1-C2-O3 | 121.4 |
| C1-C2-N4 | 116.7 |
| O3-C2-N4 | 121.9 |
| C2-N4-C5 | 125.1 |
| C2-N4-C11 | 123.8 |
| C5-N4-C11 | 111.1 |
| N4-C5-N6 | 104.6 |
| C5-N6-C7 | 104.1 |
| N6-C7-S8 | 112.1 |
| N6-C7-C11 | 107.0 |
| S8-C7-C11 | 107.0 |
| C7-S8-C9 | 94.5 |
| S8-C9-C10 | 105.3 |
| C9-C10-C11 | 107.0 |

COC(=O)C(=N)CSC:

| bond | length (Å) |
| --- | --- |
| C1-O2 | 1.434 |
| O2-C3 | 1.332 |
| C3=O4 | 1.204 |
| C3-C5 | 1.515 |
| C5=N6 | 1.272 |
| C5-C7 | 1.493 |
| C7-S8 | 1.813 |
| S8-C9 | 1.800 |
| C1-H10 | 1.086 |
| C1-H11 | 1.086 |
| C1-H12 | 1.083 |
| N6-H13 | 1.023 |
| C7-H14 | 1.086 |
| C7-H15 | 1.087 |
| C9-H16 | 1.087 |
| C9-H17 | 1.087 |
| C9-H18 | 1.088 |

| angle | value (degrees) |
| --- | --- |
| C1-O2-C3 | 114.5 |
| O2-C3-O4 | 124.6 |
| O2-C3-C5 | 112.4 |
| O4-C3-C5 | 122.9 |
| C3-C5-N6 | 119.7 |
| C3-C5-C7 | 119.0 |
| N6-C5-C7 | 121.2 |
| C5-C7-S8 | 109.1 |
| C7-S8-C9 | 98.9 |

C[C@]1(O)CSc2nc(OC(F)(F)F)oc2S[C@H]1C(N)=O:

| bond | length (Å) |
| --- | --- |
| C1-C2 | 1.524 |
| C2-O3 | 1.417 |
| C2-C4 | 1.539 |
| C4-S5 | 1.812 |
| S5-C6 | 1.739 |
| C6:N7 | 1.397 |
| N7:C8 | 1.284 |
| C8-O9 | 1.342 |
| O9-C10 | 1.375 |
| C10-F11 | 1.319 |
| C10-F12 | 1.316 |
| C10-F13 | 1.319 |
| C8:O14 | 1.334 |
| O14:C15 | 1.389 |
| C15-S16 | 1.720 |
| S16-C17 | 1.833 |
| C17-C18 | 1.530 |
| C18-N19 | 1.357 |
| C18=O20 | 1.213 |
| C17-C2 | 1.551 |
| C15:C6 | 1.354 |
| C1-H21 | 1.087 |
| C1-H22 | 1.089 |
| C1-H23 | 1.088 |
| O3-H24 | 0.967 |
| C4-H25 | 1.090 |
| C4-H26 | 1.089 |
| C17-H27 | 1.088 |
| N19-H28 | 1.005 |
| N19-H29 | 1.008 |

| angle | value (degrees) |
| --- | --- |
| C1-C2-O3 | 106.8 |
| C1-C2-C4 | 106.8 |
| C1-C2-C17 | 108.6 |
| O3-C2-C4 | 110.2 |
| O3-C2-C17 | 110.9 |
| C4-C2-C17 | 113.2 |
| C2-C4-S5 | 117.9 |
| C4-S5-C6 | 100.5 |
| S5-C6-N7 | 124.5 |
| S5-C6-C15 | 125.6 |
| N7-C6-C15 | 109.9 |
| C6-N7-C8 | 102.2 |
| N7-C8-O9 | 129.8 |
| N7-C8-O14 | 117.8 |

C[C@]1(O)CSc2nc(OC(F)(F)F)oc2S[C@@H]1C(N)=O:

| bond | length (Å) |
| --- | --- |
| C1-C2 | 1.526 |
| C2-O3 | 1.411 |
| C2-C4 | 1.529 |
| C4-S5 | 1.809 |
| S5-C6 | 1.740 |
| C6:N7 | 1.401 |
| N7:C8 | 1.280 |
| C8-O9 | 1.344 |
| O9-C10 | 1.374 |
| C10-F11 | 1.317 |
| C10-F12 | 1.319 |
| C10-F13 | 1.319 |
| C8:O14 | 1.334 |
| O14:C15 | 1.391 |
| C15-S16 | 1.735 |
| S16-C17 | 1.826 |
| C17-C18 | 1.531 |
| C18-N19 | 1.346 |
| C18=O20 | 1.222 |
| C17-C2 | 1.547 |
| C15:C6 | 1.357 |
| C1-H21 | 1.090 |
| C1-H22 | 1.089 |
| C1-H23 | 1.088 |
| O3-H24 | 0.968 |
| C4-H25 | 1.089 |
| C4-H26 | 1.088 |
| C17-H27 | 1.093 |
| N19-H28 | 1.004 |
| N19-H29 | 1.003 |

| angle | value (degrees) |
| --- | --- |
| C1-C2-O3 | 111.1 |
| C1-C2-C4 | 108.2 |
| C1-C2-C17 | 111.9 |
| O3-C2-C4 | 105.6 |
| O3-C2-C17 | 108.6 |
| C4-C2-C17 | 111.3 |
| C2-C4-S5 | 116.7 |
| C4-S5-C6 | 99.6 |
| S5-C6-N7 | 120.0 |
| S5-C6-C15 | 131.0 |
| N7-C6-C15 | 109.0 |
| C6-N7-C8 | 102.9 |
| N7-C8-O9 | 129.9 |
| N7-C8-O14 | 117.6 |

CC(C)[C@H](O)/C=C/CC(=O)O:

| bond | length (Å) |
| --- | --- |
| C1-C2 | 1.524 |
| C2-C3 | 1.523 |
| C2-C4 | 1.525 |
| C4-O5 | 1.429 |
| C4-C6 | 1.496 |
| C6=C7 | 1.332 |
| C7-C8 | 1.494 |
| C8-C9 | 1.507 |
| C9=O10 | 1.202 |
| C9-O11 | 1.349 |
| C1-H12 | 1.092 |
| C1-H13 | 1.089 |
| C1-H14 | 1.089 |
| C2-H15 | 1.094 |
| C3-H16 | 1.087 |
| C3-H17 | 1.092 |
| C3-H18 | 1.090 |
| C4-H19 | 1.098 |
| O5-H20 | 0.959 |
| C6-H21 | 1.087 |
| C7-H22 | 1.084 |
| C8-H23 | 1.094 |
| C8-H24 | 1.089 |
| O11-H25 | 0.966 |

| angle | value (degrees) |
| --- | --- |
| C1-C2-C3 | 110.6 |
| C1-C2-C4 | 110.6 |
| C3-C2-C4 | 110.6 |
| C2-C4-O5 | 107.0 |
| C2-C4-C6 | 112.7 |
| O5-C4-C6 | 109.8 |
| C4-C6-C7 | 123.9 |
| C6-C7-C8 | 123.7 |
| C7-C8-C9 | 112.3 |
| C8-C9-O10 | 126.0 |
| C8-C9-O11 | 111.2 |
| O10-C9-O11 | 122.8 |

C/C(=C/Cc1ccccc1)C(F)(F)F:

| bond | length (Å) |
| --- | --- |
| C1-C2 | 1.500 |
| C2=C3 | 1.335 |
| C3-C4 | 1.501 |
| C4-C5 | 1.511 |
| C5:C6 | 1.396 |
| C6:C7 | 1.389 |
| C7:C8 | 1.392 |
| C8:C9 | 1.389 |
| C9:C10 | 1.392 |
| C2-C11 | 1.507 |
| C11-F12 | 1.341 |
| C11-F13 | 1.344 |
| C11-F14 | 1.338 |
| C10:C5 | 1.392 |
| C1-H15 | 1.087 |
| C1-H16 | 1.089 |
| C1-H17 | 1.089 |
| C3-H18 | 1.085 |
| C4-H19 | 1.092 |
| C4-H20 | 1.088 |
| C6-H21 | 1.082 |
| C7-H22 | 1.081 |
| C8-H23 | 1.081 |
| C9-H24 | 1.081 |
| C10-H25 | 1.083 |

| angle | value (degrees) |
| --- | --- |
| C1-C2-C3 | 123.2 |
| C1-C2-C11 | 116.3 |
| C3-C2-C11 | 120.6 |
| C2-C3-C4 | 128.2 |
| C3-C4-C5 | 110.8 |
| C4-C5-C6 | 120.0 |
| C4-C5-C10 | 121.1 |
| C6-C5-C10 | 118.9 |
| C5-C6-C7 | 120.6 |
| C6-C7-C8 | 120.2 |
| C7-C8-C9 | 119.6 |
| C8-C9-C10 | 120.1 |
| C9-C10-C5 | 120.7 |
| C2-C11-F12 | 112.6 |